## Calculated tautomers (isolated molecules, 298.15 K, from a machine-learned potential, ±2 kJ/mol)

tautomer A	tautomer B	ΔH (A to B) (kJ/mol)	ΔG (A to B) (kJ/mol)
CCc1nccc(Cl)n1	CC=C1N=CC=C(Cl)N1	105	102
CCc1nccc(Cl)n1	CC=C1N=C(Cl)C=CN1	90	87
COCC(O)C(C)=O	COC=C(O)C(C)O	45	46
COCC(O)C(C)=O	COCC(O)=C(C)O	33	35
COCC(O)C(C)=O	C=C(O)C(O)COC	46	49
COCC(O)C(C)=O	COCC(=O)C(C)O	9	10
COOC(=O)C[Si](C)(C)C	COOC(O)=C[Si](C)(C)C	94	93
COC1CCCCC1C=O	COC1CCCCC1=CO	23	24
CC(=O)Nc1ncc(S)cn1	CC(=O)NC1=NCC(=S)C=N1	110	111
CC(=O)Nc1ncc(S)cn1	C=C(O)Nc1ncc(S)cn1	73	75
CC(=O)Nc1ncc(S)cn1	CC(=O)N=C1N=CC(=S)CN1	126	127
CC(=O)Nc1ncc(S)cn1	CC(O)=Nc1ncc(S)cn1	34	34
CC(=O)Nc1cc(CN)ccn1	C=C(O)Nc1cc(CN)ccn1	87	91
CC(=O)Nc1cc(CN)ccn1	CC(=O)N=c1cc(CN)cc[nH]1	32	35
CC(=O)Nc1cc(CN)ccn1	CC(O)=Nc1cc(CN)ccn1	25	29
CC(=O)Nc1cc(CN)ccn1	C=C(O)N=c1cc(CN)cc[nH]1	143	147
C=CC(=O)C1CC1	C=CC(O)=C1CC1	85	84
CC(C)CC(=O)CN(C)C	CC(C)C=C(O)CN(C)C	30	30
CC(C)CC(=O)CN(C)C	CC(C)CC(O)=CN(C)C	28	29
CC(=O)NCC(F)OC(C)=O	C=C(O)OC(F)CN=C(C)O	159	164
CC(=O)NCC(F)OC(C)=O	C=C(O)NCC(F)OC(C)=O	111	115
CC(=O)NCC(F)OC(C)=O	C=C(O)OC(F)CNC(C)=O	106	110
CC(=O)NCC(F)OC(C)=O	C=C(O)NCC(F)OC(=C)O	218	225
CC(C)c1cccc2cc(N)[nH]c12	CC(C)c1cccc2c1NC(=N)C2	5	4
CC(C)c1cccc2cc(N)[nH]c12	CC(C)c1cccc2c1N=C(N)C2	-8	-7
CCc1ccc(O)o1	CCC1=CCC(=O)O1	-53	-50